## Enthalpies of isomers, computed (gas phase, 298.15 K)

### C11H18N2OS (±0.011 eV)

isomer: ΔH relative to the lowest isomer listed (eV)
C[C@@H]([C@@H]1CCOCCCS1)n1cccn1: 0.004
C[C@@H]([C@H]1CCOCCCS1)n1cccn1: 0.000

### C10H20N2O2 (±0.01 eV)

CCO[C@@H]1NN[C@@H]2CC[C@@H](CCO)[C@H]21: 0.444
CCO[C@@H]1NN[C@@H]2CC[C@H](CCO)[C@H]21: 0.436
CCO[C@@H]1NN[C@H]2CC[C@@H](CCO)[C@@H]21: 0.287
CCO[C@@H]1NN[C@@H]2CC[C@H](CCO)[C@@H]21: 0.000

### C8H13ClO (±0.009 eV)

C=C[C@@H](CCl)O/C=C/CC: 0.009
C=C[C@@H](CCl)O/C=C\CC: 0.000

### C6H5NO3 (±0.009 eV)

O=[N+]([O-])/C=C\c1ccco1: 0.169
O=[N+]([O-])/C=C/c1ccco1: 0.000

### C8H12O3S (±0.01 eV)

COC(=O)[C@@H]1C[C@@H](S)CCC1=O: 0.004
COC(=O)[C@@H]1C[C@H](S)CCC1=O: 0.000

### C9H16O3S (±0.01 eV)

C[C@@]12C[C@@H]1CC[C@@]2(CO)S(C)(=O)=O: 0.053
C[C@@]12C[C@@H]1CC[C@]2(CO)S(C)(=O)=O: 0.000

### C6H11BN2O3 (±0.02 eV)

C#CCCNC(=O)[C@@H](N)B(O)O: 1.146
CO/C(CCC#N)=N/CB(O)O: 0.690
C=C[C@@H](N/C=C\C(N)=O)B(O)O: 0.368
CC(=O)C[C@@](N)(C#N)CB(O)O: 0.000

### C8H13F3N2 (±0.01 eV)

FC(F)(F)[C@@]12CCCC[C@H]1NCN2: 0.262
FC(F)(F)[C@@]12CCCC[C@@H]1NCN2: 0.000